Bond lengths and angles (computed, isolated molecules, atoms numbered as in the SMILES, hydrogens last)

**N[C@@H]1CCC[C@@H]2[C@@H](CCO)CCN[C@@H]21**

bond,length (Å)
N1-C2,1.465
C2-C3,1.527
C3-C4,1.524
C4-C5,1.523
C5-C6,1.528
C6-C7,1.548
C7-C8,1.527
C8-C9,1.513
C9-O10,1.424
C7-C11,1.530
C11-C12,1.519
C12-N13,1.469
N13-C14,1.469
C14-C2,1.529
C14-C6,1.529
N1-H15,1.014
N1-H16,1.012
C2-H17,1.095
C3-H18,1.093
C3-H19,1.092
C4-H20,1.095
C4-H21,1.091
C5-H22,1.093
C5-H23,1.093
C6-H24,1.097
C7-H25,1.093
C8-H26,1.093
C8-H27,1.095
C9-H28,1.093
C9-H29,1.095
O10-H30,0.958
C11-H31,1.094
C11-H32,1.091
C12-H33,1.090
C12-H34,1.094
N13-H35,1.010
C14-H36,1.099

angle,value (degrees)
N1-C2-C3,113.7
N1-C2-C14,108.7
C3-C2-C14,111.5
C2-C3-C4,111.9
C3-C4-C5,110.6
C4-C5-C6,110.9
C5-C6-C7,112.9
C5-C6-C14,111.4
C7-C6-C14,111.6
C6-C7-C8,112.3
C6-C7-C11,111.2
C8-C7-C11,110.4
C7-C8-C9,113.9
C8-C9-O10,107.8

**N[C@@H]1CCC[C@@H]2[C@@H](CCO)CCN[C@H]21**

bond,length (Å)
N1-C2,1.466
C2-C3,1.525
C3-C4,1.522
C4-C5,1.524
C5-C6,1.527
C6-C7,1.537
C7-C8,1.529
C8-C9,1.519
C9-O10,1.422
C7-C11,1.529
C11-C12,1.518
C12-N13,1.452
N13-C14,1.450
C14-C2,1.524
C14-C6,1.531
N1-H15,1.014
N1-H16,1.012
C2-H17,1.094
C3-H18,1.092
C3-H19,1.096
C4-H20,1.094
C4-H21,1.091
C5-H22,1.096
C5-H23,1.090
C6-H24,1.098
C7-H25,1.097
C8-H26,1.095
C8-H27,1.093
C9-H28,1.088
C9-H29,1.094
O10-H30,0.959
C11-H31,1.091
C11-H32,1.094
C12-H33,1.090
C12-H34,1.102
N13-H35,1.012
C14-H36,1.110

angle,value (degrees)
N1-C2-C3,113.8
N1-C2-C14,108.5
C3-C2-C14,110.8
C2-C3-C4,111.6
C3-C4-C5,110.8
C4-C5-C6,111.5
C5-C6-C7,113.3
C5-C6-C14,110.3
C7-C6-C14,109.7
C6-C7-C8,111.8
C6-C7-C11,110.5
C8-C7-C11,111.2
C7-C8-C9,114.7
C8-C9-O10,112.8